Conformers of OCCCC(O)(O)Cl, computed (isolated molecules, atoms numbered as in the SMILES, hydrogens last, from a machine-learned potential, ±0.004 eV)

{"conformer": "1", "shape": "H9-O1-C2-C3 49°; O1-C2-C3-C4 69°; C2-C3-C4-C5 -61°; C3-C4-C5-O6 -168°; C4-C5-O6-H16 -166°; hydrogen bond O7-H···O1 1.73 Å", "energy_above_the_lowest_ev": 0.000}
{"conformer": "2", "shape": "H9-O1-C2-C3 -179°; O1-C2-C3-C4 -76°; C2-C3-C4-C5 72°; C3-C4-C5-O6 -64°; C4-C5-O6-H16 54°; hydrogen bond O6-H···O1 1.75 Å", "energy_above_the_lowest_ev": 0.067}
{"conformer": "3", "shape": "H9-O1-C2-C3 -110°; O1-C2-C3-C4 74°; C2-C3-C4-C5 -59°; C3-C4-C5-O6 -33°; C4-C5-O6-H16 58°; hydrogen bond O6-H···O1 1.82 Å", "energy_above_the_lowest_ev": 0.068}
{"conformer": "4", "shape": "H9-O1-C2-C3 78°; O1-C2-C3-C4 -52°; C2-C3-C4-C5 -55°; C3-C4-C5-O6 -167°; C4-C5-O6-H16 -176°; hydrogen bond O1-H···O7 2.15 Å", "energy_above_the_lowest_ev": 0.231}